Enthalpies of isomers, calculated (isolated molecules, 298.15 K)

**C13H18N4 (±0.7 kcal/mol)**

isomer	enthalpy above the lowest of these (kcal/mol)
CC(C)(C)C[C@H](c1ccccn1)c1cn[nH]n1	0.0
C(=N\[C@]12CCCN[C@H]1NCC2)/c1cccnc1	4.6
C(=N\C1CCCCC1)/[C@H]1Cc2nnccc2N1	12.6
c1ccc(/N=N/[C@H]2CNC[C@H]3CNC[C@H]32)cc1	25.2

**C3H5BN2O3 (±0.4 kcal/mol)**

isomer	enthalpy above the lowest of these (kcal/mol)
OB(O)c1cc(O)[nH]n1	0.0
Nc1cc(B(O)O)on1	16.3
[N-]=[N+]=CC(=O)CB(O)O	20.8

**C9H10ClNO (±0.2 kcal/mol)**

isomer	enthalpy above the lowest of these (kcal/mol)
COc1ccc(/C=N/CCl)cc1	0.0
COc1ccc(/C=N\CCl)cc1	5.3

**C13H11N5O (±0.8 kcal/mol)**

isomer	enthalpy above the lowest of these (kcal/mol)
O=C(Nc1cc2ccccc2cn1)Nc1ncc[nH]1	0.0
CN/C(=N\c1cnc2ncoc2n1)c1ccccc1	41.4
OCc1cc(/C=N/c2cnc[nH]2)c2cncnc2c1	45.1
OCc1[nH]ncc1/N=C/c1cccc2nnccc12	79.7

**C5H9NO2S (±0.4 kcal/mol)**

isomer	enthalpy above the lowest of these (kcal/mol)
CSC(=N)CCC(=O)O	0.0
COC(=O)C(=N)CSC	17.1
C[C@H](CC#N)S(C)(=O)=O	19.2
C[C@H](C#N)CS(C)(=O)=O	20.3
C=C[C@H](S)OC(=O)CN	21.8
C=C[C@H](C(N)=O)[S@@](C)=O	24.4
CN(C)CC(=S)C(=O)O	26.2
C=C(/C=C\N)S(C)(=O)=O	37.3
C=C[C@H](OC=N)[S@@](C)=O	54.3
C[S@](=O)CC(=N)[C@@H]1CO1	62.5
CS/C(C[C@H]1CO1)=N/O	74.9
C=CC/C(=N\O)[S@](C)=O	80.6

**C5H9FOSi (±0.18 kcal/mol)**

isomer	enthalpy above the lowest of these (kcal/mol)
O=C(/C=C\[SiH3])CCF	0.0
O=C(/C=C/[SiH3])CCF	0.7

**C7H9NO2 (±0.5 kcal/mol)**

isomer	enthalpy above the lowest of these (kcal/mol)
O=C1C[C@H](C2CC2)C(=O)N1	0.0
O=C(O)CN1C=CC=CC1	18.9
COc1cncc(OC)c1	30.1
NC(=O)C1=C[C@H]([C@@H]2CO2)C1	53.0
CC(=O)ON1C=CC=CC1	54.9

**C8H14N2 (±0.5 kcal/mol)**

isomer	enthalpy above the lowest of these (kcal/mol)
CCN1CCC(C#N)CC1	0.0
CCC1CCN(C#N)CC1	1.3
C#C[C@H]1CCC[C@H](CN)N1	33.1
C#CC1CCN(CN)CC1	37.1
C#CN1CCC(CN)CC1	41.1